# Calculated reaction enthalpies from bond strengths (gas phase, 298.15 K, bond dissociation enthalpies in kJ/mol, ±2 kJ/mol)

COC(=O)C1(NO)CC1 + C (methane) → CC1(NO)CC1 + COC=O (methyl formate): ΔH 40.5 kJ/mol
  broken: C-C in COC(=O)C1(NO)CC1 413.3, C-H in C (methane) 438.0
  formed: C-C in CC1(NO)CC1 394.9, C-H in COC=O (methyl formate) 415.9